# Calculated geometry (gas phase, Å, at the energy minimum)

38
C15H19F2NO
H 0.09 0.69 2.48
H -3.95 -0.55 0.72
C -1.19 1.33 0.03
H 0.17 -0.93 0.53
C 0.10 1.75 0.73
F 0.56 1.99 -2.32
C 1.71 -2.85 1.73
H 1.79 -2.18 -0.97
H -1.82 0.16 1.71
H 0.44 -1.55 2.90
H 0.86 -3.29 1.19
H 1.93 -3.51 2.56
C -3.61 0.51 -1.12
H -4.54 0.19 -1.57
C -2.08 0.50 0.72
C 2.61 -1.78 -0.36
C -3.28 0.09 0.16
H -1.01 3.03 -2.95
H 3.77 -2.39 1.34
H 3.15 -3.73 0.39
C -0.60 2.65 -2.02
C -3.21 1.65 -3.21
H 2.12 -1.05 2.84
C 2.21 -0.41 0.17
C 2.90 -2.75 0.78
F -0.25 3.72 -1.24
C 1.31 -1.47 2.25
N 0.67 0.80 1.66
H -4.23 1.29 -3.40
C 1.01 -0.51 1.11
H 1.98 0.26 -0.66
C -1.53 1.74 -1.26
H 3.03 0.04 0.73
H -0.10 2.68 1.28
H 3.47 -1.69 -1.01
H 0.86 2.00 -0.01
C -2.74 1.32 -1.84
O -2.60 2.23 -4.08

Structure: O=Cc1cccc(CNC2CCCCC2)c1C(F)F

37
C16H17N3O
C 1.34 1.49 0.97
H -0.92 0.90 2.36
C -3.45 0.57 -1.69
C 1.12 0.36 1.95
H 1.34 2.44 1.51
N -3.53 0.18 -2.97
C -1.09 0.39 -1.66
H 0.53 -2.53 4.47
H -4.41 0.78 -1.23
C 1.23 -0.58 -3.03
C 1.39 0.53 -2.00
C 2.14 -0.55 2.24
C -1.63 -0.98 4.15
H 1.38 1.50 -2.50
C -2.26 0.69 -0.99
C 0.70 -1.72 3.77
H 2.35 0.44 -1.49
H -1.69 -1.82 4.86
H 1.15 -1.54 -2.51
N -2.40 -0.10 -3.61
N 0.25 1.56 0.00
H -2.24 1.01 0.04
H -0.28 -1.21 -4.47
H 3.09 -0.44 1.74
H 2.10 -0.64 -3.68
H 0.37 -0.45 -0.40
H 0.27 2.45 -0.48
H 2.33 1.38 0.52
C 0.26 0.47 -0.97
C -0.32 -0.82 3.48
C -0.11 0.22 2.58
C -1.22 -0.01 -3.00
C 1.94 -1.58 3.14
O -2.59 -0.26 3.95
C -0.03 -0.34 -3.85
H 0.14 0.49 -4.54
H 2.73 -2.28 3.35

Structure: O=Cc1cccc(CN[C@@H]2CCCc3nnccc32)c1

52
C19H28N4O
C -1.49 -0.91 0.58
C -0.13 -0.43 -4.17
H -1.68 0.59 -5.27
C 0.34 0.54 -1.91
H 1.34 0.63 4.41
H -0.59 2.29 -3.84
C -2.57 -1.93 0.20
C -0.96 1.35 -1.95
H -2.24 -0.28 -3.85
C -1.90 0.50 0.16
H -0.21 -1.36 -4.75
N -2.05 0.63 -1.29
C 4.82 2.49 0.81
H -1.28 -3.65 0.10
H -2.73 -1.89 -0.88
C 0.26 -0.74 -2.73
H 1.21 -1.27 -2.69
O 5.79 3.17 1.07
C -1.44 0.35 -4.23
N -1.89 -3.43 2.07
H 0.67 0.16 -4.64
C 2.78 1.23 1.41
C 2.05 1.02 3.70
H -2.14 -0.70 2.62
N 0.77 0.01 1.81
H -2.29 2.17 -3.43
H -0.77 2.31 -1.45
H -1.18 1.23 0.54
C -1.24 -1.01 2.08
H 4.59 2.21 -0.23
H -2.91 1.11 -1.50
N -0.17 -0.17 2.62
C -0.90 -2.46 2.48
H 0.61 0.32 -0.87
C 1.86 0.76 2.34
H -2.86 0.72 0.63
H -0.50 -1.40 -2.29
H -2.97 -4.05 0.40
H -0.57 -1.18 0.06
H -3.51 -1.65 0.67
C 4.06 2.25 3.18
C 3.15 1.76 4.11
H -0.76 -2.52 3.56
C -1.35 1.62 -3.40
H 4.92 2.83 3.48
C 3.87 1.99 1.82
H 1.14 1.18 -2.31
C -2.18 -3.33 0.64
H 3.30 1.95 5.16
H 0.05 -2.71 2.01
H 2.62 1.01 0.36
H -2.75 -3.30 2.59

Structure: O=Cc1cccc(/N=N/[C@@H]2CNCC[C@H]2CNC2CCCCC2)c1

52
C19H28N4O
H 1.35 -1.05 0.49
C -0.10 -2.76 -4.32
H -4.41 -1.19 2.72
H 2.41 -0.31 2.50
H 3.83 0.26 1.64
H 1.24 1.44 4.05
H 1.03 -2.68 -1.05
C -3.75 0.83 2.52
H 3.58 1.34 3.89
H 2.46 1.77 0.28
H 1.50 -1.50 -5.02
C 0.36 -0.41 -3.56
C 2.85 0.56 2.01
C 0.61 -3.29 -3.08
H 2.79 -0.57 -0.40
C 0.86 2.60 2.42
C -4.63 1.35 3.58
H -0.69 -0.23 -3.30
H -0.54 -2.16 -1.64
C -2.92 1.72 1.84
C 0.63 1.53 1.34
H 0.78 0.56 -3.84
C 0.51 -2.29 -1.92
N -0.05 2.26 0.26
H -0.10 2.92 2.82
C 1.08 -0.93 -2.32
H -1.39 -0.44 -0.27
C -2.91 -0.98 1.18
H -2.93 2.78 2.08
H -1.17 -2.66 -4.11
C -2.07 -0.10 0.51
H -4.57 2.44 3.76
C -2.06 1.25 0.85
H 0.00 -3.46 -5.15
C 1.96 0.97 0.83
H 1.66 -3.46 -3.31
H -0.09 -1.00 -5.58
N 0.93 0.03 -1.23
N 1.71 2.17 3.52
H 0.19 -4.25 -2.78
H 2.14 -1.08 -2.57
H -2.91 -2.03 0.91
H 1.13 0.96 -1.59
C 1.79 -0.24 -0.09
C -3.75 -0.52 2.19
C 0.45 -1.39 -4.72
H 3.52 2.52 2.59
N -1.27 2.18 0.09
C 2.99 1.68 3.03
O -5.38 0.67 4.24
H 1.33 3.47 1.95
H 0.02 0.72 1.76

Structure: O=Cc1cccc(/N=N\[C@@H]2CNCC[C@H]2CNC2CCCCC2)c1

36
C15H12ClF2N3O3
C -0.17 -1.20 -2.40
N 1.28 1.32 -0.06
H 0.20 -1.09 -4.52
C 1.06 1.30 -2.28
F 2.98 0.76 -4.39
C 0.95 0.55 -1.10
H 0.16 0.94 2.85
C 0.50 -0.87 -1.06
C -0.49 0.14 3.17
H -1.71 1.46 6.11
C -0.62 -1.01 2.42
O -1.67 -1.08 -0.04
N 1.46 2.53 -1.96
H -2.81 -2.74 4.32
H 1.66 -1.15 -3.54
O 0.16 -1.11 1.27
H 1.86 2.37 -4.67
C -1.45 -2.06 2.82
C -2.16 -1.94 4.00
C 0.65 -0.73 -3.60
O -0.41 2.42 4.91
C -1.10 1.47 5.19
N 1.57 2.47 -0.64
H -1.15 -0.72 -2.40
C 1.76 1.29 -4.65
Cl 1.91 -1.96 -0.83
F 1.40 0.87 -5.90
C -2.04 -0.79 4.77
C -1.21 0.25 4.36
C -0.48 -1.06 0.10
H -2.60 -0.69 5.70
H -0.34 -2.27 -2.45
H 1.86 3.26 -0.10
C 0.74 0.80 -3.65
H -0.22 1.21 -3.96
H -1.52 -2.94 2.20

Structure: O=Cc1cccc(OC(=O)[C@@]2(Cl)CC[C@H](C(F)F)c3n[nH]nc32)c1

43
C17H23NO2
H 0.85 0.01 4.68
H -1.28 -1.65 -0.57
H 0.55 -1.75 0.93
H -1.02 0.57 -1.61
H 2.48 0.24 -1.66
C 1.77 0.92 -2.14
C 0.63 -0.99 0.15
O 0.56 0.31 2.21
H 0.25 2.27 -1.37
H -0.72 1.53 -3.82
C 0.25 1.06 -4.02
H 1.67 -1.02 -0.19
C -1.54 -0.91 2.48
H 1.12 -0.77 -3.29
C -0.56 -0.31 -2.06
C -3.66 -2.13 2.82
H 1.88 2.83 -1.18
C -0.36 -0.34 2.96
H 1.09 2.35 0.98
C -0.07 -0.43 4.32
H 3.04 0.86 -3.88
H 1.53 2.33 -5.03
H -0.68 0.69 0.60
C -2.41 -1.54 3.37
H -1.30 -0.70 -2.76
C 2.44 1.60 -3.33
C -2.13 -1.62 4.72
H 2.32 1.16 0.59
H 0.08 -2.28 -1.47
H -2.83 -2.12 5.38
H 0.15 0.50 -4.95
C -0.95 -1.06 5.19
C 1.25 1.94 -1.11
N 1.29 2.10 -4.08
H -1.80 -0.87 1.43
H -3.78 -2.01 1.73
H -0.71 -1.11 6.25
C 1.30 1.49 0.35
C 0.36 0.38 0.78
C 0.65 0.13 -2.86
H 3.09 2.42 -3.03
O -4.49 -2.70 3.48
C -0.31 -1.37 -0.99

Structure: O=Cc1cccc(O[C@@H]2CCC[C@H]3CNC[C@H]3CC2)c1